Electron affinities of radicals, computed (gas phase, 298.15 K, ±2 kJ/mol):

| radical | anion | electron affinity (kJ/mol) |
| --- | --- | --- |
| CC(C)C[N]c1cccc(F)c1 | CC(C)C[N-]c1cccc(F)c1 | 188 |
| COc1cccc([N]C(=O)CS)c1 | COc1cccc([N-]C(=O)CS)c1 | 297 |
| COc1cccc(NC(=O)[CH]S)c1 | COc1cccc(NC(=O)[CH-]S)c1 | 206 |
| COc1cccc(NC(=O)C[S])c1 | COc1cccc(NC(=O)C[S-])c1 | 280 |
| C=C[CH]C(=O)S | C=C[CH-]C(=O)S | 207 |
| C=CCC(=O)[S] | C=CCC(=O)[S-] | 288 |